Conformers of CP(C)CC[C@H](Br)C1CC1 (calculated, gas phase, atoms numbered as in the SMILES, hydrogens last, ±0.4 kJ/mol):

conformer: shape | relative energy (kJ/mol)
- 1: C1-P2-C4-C5 -78°; P2-C4-C5-C6 -66°; C4-C5-C6-Br7 -68°; C5-C6-C8-C9 -90° | 0.0
- 2: C1-P2-C4-C5 -77°; P2-C4-C5-C6 -176°; C4-C5-C6-Br7 -65°; C5-C6-C8-C9 -88° | 0.6
- 3: C1-P2-C4-C5 76°; P2-C4-C5-C6 179°; C4-C5-C6-Br7 -64°; C5-C6-C8-C9 -89° | 1.1
- 4: C1-P2-C4-C5 176°; P2-C4-C5-C6 176°; C4-C5-C6-Br7 -175°; C5-C6-C8-C9 -163° | 3.0
- 5: C1-P2-C4-C5 -57°; P2-C4-C5-C6 179°; C4-C5-C6-Br7 -66°; C5-C6-C8-C9 -88° | 4.6